## Bonds broken and formed (computed, gas phase, 298.15 K, bond dissociation enthalpies in kcal/mol, machine-learned potential, ±0.5 kcal/mol)

N#CC(N)C(=O)NCN + O → NO + N#CCC(=O)NCN; broken N-C in N#CC(N)C(=O)NCN 75.0, O-H in O 118.6; formed N-O in NO 63.6, C-H in N#CCC(=O)NCN 91.6; ΔH 193.6 - 155.2 = 38.4 kcal/mol

CC(=O)C=CON=O + ClCl → CC(=O)Cl + O=NOC=CCl; broken C-C in CC(=O)C=CON=O 99.6, Cl-Cl in ClCl 57.8; formed C-Cl in CC(=O)Cl 84.2, C-Cl in O=NOC=CCl 95.6; ΔH 157.4 - 179.8 = -22.4 kcal/mol